# Tautomers (calculated, gas phase, 298.15 K, ±0.4 kcal/mol)

tautomer A: tautomer B | ΔH (A to B) (kcal/mol) | ΔG (A to B) (kcal/mol) | B at equilibrium (%)
- CC=NC(=N)S: C=CNC(N)=S | -9.5 | -9.0 | >99
- C=CNC(=N)S: C=CNC(N)=S | -10.6 | -10.0 | >99
- C=CN=C(N)S: C=CNC(N)=S | -9.6 | -9.4 | >99
- CC=NC(N)=S: C=CNC(N)=S | 1.3 | 1.8 | 4
- CC#CNC(S)=NS: CC#CNC(=S)NS | -7.7 | -7.2 | >99
- CC#CN=C(S)NS: CC#CNC(=S)NS | -5.1 | -4.8 | >99
- CC#CNC(=N)S: CC#CNC(N)=S | -12.9 | -12.6 | >99
- CC#CN=C(N)S: CC#CNC(N)=S | -6.2 | -6.4 | >99
- C=C(O)NNC(=N)S: CC(=O)NNC(N)=S | -33.8 | -34.4 | >99
- CC(O)=NNC(N)=S: CC(=O)NNC(N)=S | -4.7 | -4.6 | >99
- CC(=O)NNC(=N)S: CC(=O)NNC(N)=S | -11.2 | -10.8 | >99
- CC(O)=NN=C(N)S: CC(=O)NNC(N)=S | -6.7 | -7.1 | >99
- CC(C)N=C(N)S: CC(C)NC(N)=S | -11.1 | -10.9 | >99
- CC(C)NC(=N)S: CC(C)NC(N)=S | -11.1 | -10.8 | >99
- CCNC(=S)N=C(O)O: CCNC(=S)NC(=O)O | -12.5 | -12.9 | >99
- CCN=C(S)N=C(O)O: CCNC(=S)NC(=O)O | -21.2 | -21.3 | >99
- CCNC(S)=NC(=O)O: CCNC(=S)NC(=O)O | -13.0 | -12.6 | >99
- CCN=C(S)NCF: CCNC(=S)NCF | -12.8 | -12.2 | >99
- CCNC(S)=NCF: CCNC(=S)NCF | -11.5 | -11.4 | >99
- CN(C)N=C(S)NCF: CN(C)NC(=S)NCF | -8.9 | -9.0 | >99
- CN(C)NC(S)=NCF: CN(C)NC(=S)NCF | -14.3 | -14.1 | >99